Geometry and vibrations (computed, gas phase, Å, at the energy minimum)

O=[N+]([O-])c1cccc(CCC(F)(F)F)c1, C9H8F3NO2:

Frequencies (harmonic, cm-1): 16, 33, 42, 77, 104, 160, 172, 213, 252, 343, 377, 387, 403, 434, 515, 532, 545, 569, 574, 664, 687, 712, 751, 784, 822, 826, 865, 923, 939, 952, 1002, 1006, 1018, 1066, 1098, 1119, 1135, 1183, 1187, 1243, 1254, 1288, 1320, 1339, 1342, 1354, 1386, 1426, 1478, 1485, 1510, 1521, 1594, 1634, 1670, 3061, 3073, 3108, 3131, 3178, 3207, 3215, 3239
Zero-point energy: 433.9 kJ/mol
Entropy at 298.15 K (vibrations below 60 cm^-1 counted as 60): 482.8 J/(mol K)
Rotational constants (GHz): 1.297, 0.242, 0.216

23
O=[N+]([O-])c1cccc(CCC(F)(F)F)c1
F 3.9056 0.5646 2.2161
F 3.4925 -1.4437 1.5529
C 2.9355 -0.3448 2.0779
H 0.4098 -0.9278 -1.6791
O -2.3016 0.4750 -4.0302
F 2.5162 -0.6675 3.3093
H 1.0909 -1.7442 0.5772
H -1.5183 0.4991 1.8778
H 2.2394 0.4559 0.2614
C -0.4213 -0.2808 0.2093
H 0.3070 -1.1324 2.0261
C 0.6922 -0.8460 1.0477
C -1.4831 0.4050 0.8000
C -2.4995 0.9578 0.0286
H -3.2506 1.2457 -1.9811
C -0.3889 -0.4015 -1.1772
N -1.3696 0.0129 -3.3898
H 1.4381 1.0824 1.7001
O -0.4046 -0.5590 -3.8746
C -1.4119 0.1564 -1.9269
C 1.8133 0.1768 1.2244
H -3.3163 1.4801 0.5047
C -2.4748 0.8361 -1.3546

C=C(C)CC(=O)/N=C\C(C)(C)C, C10H17NO:

Frequencies (harmonic, cm-1): 30, 44, 60, 114, 131, 150, 190, 202, 223, 257, 278, 287, 327, 354, 362, 385, 400, 432, 447, 528, 550, 657, 670, 722, 780, 852, 876, 913, 930, 941, 951, 955, 963, 969, 1001, 1049, 1059, 1064, 1072, 1143, 1207, 1247, 1253, 1298, 1315, 1360, 1401, 1404, 1413, 1422, 1441, 1447, 1462, 1486, 1488, 1494, 1496, 1509, 1511, 1518, 1531, 1707, 1733, 1750, 3028, 3030, 3032, 3036, 3037, 3077, 3094, 3102, 3104, 3105, 3107, 3116, 3131, 3134, 3135, 3141, 3230
Zero-point energy: 663.0 kJ/mol
Entropy at 298.15 K (vibrations below 60 cm^-1 counted as 60): 489.1 J/(mol K)
Rotational constants (GHz): 1.778, 0.520, 0.483

29
C=C(C)CC(=O)/N=C\C(C)(C)C
C -2.1318 1.0648 2.1861
H 1.6062 -3.0834 -0.5241
H 0.7191 2.3498 2.8876
C -0.6143 1.9268 0.4473
C 0.6872 1.1899 0.1874
C -0.5844 -1.4277 -0.4385
C 0.5880 -1.4027 -1.4168
H -0.8626 -2.4641 -0.2455
H -2.6658 0.5017 1.4322
H -2.4786 0.9851 3.2069
C 0.9751 0.0007 -1.8421
H -0.3399 -0.9748 0.5201
C 0.2053 -2.1786 -2.6775
O 1.4618 0.8443 1.0512
H 1.0248 -2.1873 -3.3971
H -1.3647 1.5438 -0.2446
H -0.6691 -1.7405 -3.1607
C 1.8247 -2.0441 -0.7739
H 2.6725 -2.0327 -1.4601
H -0.4372 2.9693 0.1668
N 0.9910 1.0766 -1.1703
H 1.3204 0.0870 -2.8734
H 2.1061 -1.5100 0.1317
C -0.3326 2.6318 2.8867
C -1.0845 1.8290 1.8700
H -0.7413 2.4822 3.8836
H -1.4554 -0.9211 -0.8564
H -0.3894 3.6955 2.6459
H -0.0304 -3.2112 -2.4221

OC[C@H]1CC[C@@H](B(O)O)CNC1, C7H16BNO3:

Frequencies (harmonic, cm-1): 31, 49, 115, 120, 150, 178, 227, 253, 261, 315, 338, 353, 406, 428, 462, 478, 526, 542, 574, 592, 650, 750, 783, 842, 869, 890, 928, 943, 954, 1014, 1034, 1039, 1055, 1085, 1086, 1107, 1135, 1168, 1187, 1196, 1224, 1256, 1258, 1278, 1295, 1329, 1342, 1352, 1368, 1374, 1385, 1394, 1399, 1426, 1436, 1456, 1482, 1492, 1493, 1501, 1506, 1524, 2917, 2942, 2986, 2993, 3000, 3023, 3030, 3036, 3050, 3086, 3094, 3104, 3556, 3853, 3859, 3881
Zero-point energy: 646.6 kJ/mol
Entropy at 298.15 K (vibrations below 60 cm^-1 counted as 60): 460.1 J/(mol K)
Rotational constants (GHz): 1.871, 0.462, 0.412

28
OC[C@H]1CC[C@@H](B(O)O)CNC1
H 0.9818 0.6673 -2.5419
H 0.0419 -1.3239 0.5193
C -1.4276 0.2480 0.8035
C 2.0100 -0.9967 -1.7358
H 0.2880 0.9869 1.8796
H -2.2079 0.7045 0.1814
H 0.6200 2.8103 0.2066
C -0.4228 -0.5024 -1.4395
H -1.8436 -2.1412 1.9184
H -0.9830 2.1779 1.6101
C -0.4352 1.3641 1.1371
H -3.0818 0.3307 3.7301
H 2.1817 1.6850 -0.8239
C -0.8174 -0.8982 -0.0118
C 0.9742 0.1030 -1.6062
H 3.9432 -1.0863 -1.9888
B -2.1369 -0.2258 2.1365
H 1.7635 -1.6362 -2.5883
H 2.0056 -1.6169 -0.8312
O -2.2524 -1.5302 2.5319
O -2.6731 0.7230 2.9555
N 0.2613 1.8972 -0.0292
H -1.5578 -1.7009 -0.0915
C 1.3663 1.0546 -0.4752
O 3.2861 -0.3933 -1.9158
H -0.4906 -1.3780 -2.0911
H -1.1613 0.2115 -1.8040
H 1.7677 0.4659 0.3641

CC(C)[C@]12OCN[C@H]1CCS2, C8H15NOS:

Frequencies (harmonic, cm-1): 93, 108, 182, 190, 221, 235, 260, 274, 310, 359, 399, 449, 473, 498, 525, 568, 697, 709, 750, 844, 874, 896, 902, 933, 956, 971, 983, 1010, 1017, 1026, 1077, 1097, 1116, 1143, 1152, 1166, 1197, 1209, 1226, 1266, 1300, 1314, 1331, 1345, 1360, 1378, 1391, 1403, 1418, 1473, 1485, 1493, 1497, 1503, 1511, 1524, 1530, 3002, 3034, 3038, 3045, 3057, 3059, 3088, 3106, 3107, 3111, 3116, 3126, 3138, 3150, 3517
Zero-point energy: 600.0 kJ/mol
Entropy at 298.15 K (vibrations below 60 cm^-1 counted as 60): 417.0 J/(mol K)
Rotational constants (GHz): 1.247, 1.018, 0.806

26
CC(C)[C@]12OCN[C@H]1CCS2
H 1.8643 -0.8555 0.3702
H 0.7329 -1.3751 -2.3465
H -1.9669 0.7631 -1.9700
H -0.7530 2.0108 -2.2397
H 0.6496 -2.2039 2.0629
H -0.8977 -2.8809 -1.7714
C -0.0185 0.1973 -1.2986
N -0.1727 -0.9447 -2.2050
H 2.4790 1.0285 1.8518
C 0.9362 -1.1764 2.2722
H 0.9762 0.6244 -1.4142
C -0.9789 -1.8550 -1.4270
S -1.6017 0.4294 0.9238
H -2.0208 -1.5274 -1.4422
H 1.8718 -1.1807 2.8314
C -1.0963 1.2533 -1.5348
H 0.7949 1.5471 1.9249
C -1.4769 1.8505 -0.1905
C 1.0960 -0.3743 0.9873
H -0.7233 2.5477 0.1746
H -2.4382 2.3585 -0.2137
H 0.1693 -0.7236 2.9024
C -0.1745 -0.4241 0.1372
H 1.6932 1.6481 0.4046
C 1.5386 1.0489 1.3025
O -0.4825 -1.7860 -0.0919

C[C@H]1CCCC[C@H](/N=N/c2ccccc2)c2[nH]ncc21, C16H20N4:

Frequencies (harmonic, cm-1): 21, 30, 44, 51, 92, 120, 137, 165, 214, 223, 229, 278, 285, 287, 310, 334, 370, 415, 424, 424, 448, 501, 516, 536, 570, 572, 621, 626, 687, 702, 709, 714, 753, 780, 795, 823, 856, 858, 875, 887, 923, 946, 951, 960, 991, 995, 1011, 1018, 1036, 1041, 1051, 1064, 1070, 1096, 1109, 1130, 1138, 1153, 1172, 1174, 1183, 1189, 1219, 1222, 1235, 1274, 1298, 1309, 1325, 1330, 1336, 1339, 1344, 1360, 1379, 1382, 1396, 1409, 1410, 1416, 1453, 1485, 1489, 1490, 1497, 1500, 1504, 1511, 1519, 1528, 1574, 1623, 1639, 1646, 2992, 3016, 3026, 3030, 3038, 3042, 3056, 3070, 3081, 3087, 3104, 3107, 3119, 3185, 3194, 3203, 3212, 3218, 3238, 3678
Zero-point energy: 896.1 kJ/mol
Entropy at 298.15 K (vibrations below 60 cm^-1 counted as 60): 556.0 J/(mol K)
Rotational constants (GHz): 0.708, 0.167, 0.153

40
C[C@H]1CCCC[C@H](/N=N/c2ccccc2)c2[nH]ncc21
H -1.0660 -0.3201 -4.8793
C -1.7496 -0.7767 -2.8616
C 3.1760 2.2328 3.8256
N 0.6880 0.5683 1.0014
C -1.7279 -1.9769 -1.9124
N -0.1068 2.0116 -1.1126
H -2.7995 -0.5481 -3.0816
H -2.5460 -2.7925 -0.1024
H -3.6222 -0.7558 0.7833
C -1.0566 1.7227 -2.9630
C -1.1169 0.4720 -2.3042
C 4.2288 1.4356 4.2745
H -1.3509 -1.1593 1.6398
N 1.4768 -0.2117 1.5635
H 5.1602 -0.4961 4.1807
H -1.5842 -1.9938 -4.6520
C 2.2467 1.7280 2.9292
H -3.7279 -2.0834 -1.1773
H -0.7095 -2.1274 -1.5524
C -0.2502 -0.1382 0.1167
H 0.1925 -1.0955 -0.1503
C 4.3480 0.1243 3.8307
H -3.0065 0.1923 -0.5467
C -2.7826 -0.6642 0.0911
C -1.5424 -0.3575 0.9228
C -0.4775 0.7078 -1.0983
H 0.3917 2.4875 -0.3836
C -1.0712 -1.1551 -4.1808
C -2.7307 -1.9345 -0.7550
C 3.4154 -0.3909 2.9372
H 3.4777 -1.4088 2.5792
H -0.0349 -1.4436 -3.9992
H -1.4441 1.9788 -3.9355
N -0.4439 2.6525 -2.2408
H 4.9479 1.8376 4.9737
H -1.7242 0.5527 1.4999
H 1.4223 2.3308 2.5798
H -1.9574 -2.8668 -2.5033
H 3.0807 3.2490 4.1813
C 2.3766 0.4128 2.4818

C[C@H]1CCCC[C@@H](/N=N/c2ccccc2)c2[nH]ncc21, C16H20N4:

Frequencies (harmonic, cm-1): 18, 35, 42, 78, 93, 120, 124, 163, 214, 220, 252, 262, 267, 271, 304, 324, 366, 410, 415, 436, 464, 482, 533, 537, 554, 568, 619, 625, 668, 700, 702, 728, 736, 775, 788, 833, 856, 872, 878, 889, 938, 943, 948, 963, 993, 1009, 1010, 1018, 1028, 1042, 1058, 1072, 1085, 1094, 1097, 1124, 1129, 1139, 1170, 1174, 1177, 1188, 1221, 1236, 1249, 1257, 1295, 1312, 1322, 1327, 1336, 1344, 1345, 1368, 1373, 1381, 1386, 1391, 1402, 1414, 1456, 1484, 1488, 1490, 1499, 1501, 1504, 1511, 1519, 1542, 1573, 1630, 1639, 1646, 2997, 3013, 3020, 3029, 3033, 3042, 3052, 3059, 3068, 3079, 3089, 3106, 3120, 3185, 3193, 3202, 3211, 3218, 3249, 3675
Zero-point energy: 895.4 kJ/mol
Entropy at 298.15 K (vibrations below 60 cm^-1 counted as 60): 556.0 J/(mol K)
Rotational constants (GHz): 0.717, 0.162, 0.153

40
C[C@H]1CCCC[C@@H](/N=N/c2ccccc2)c2[nH]ncc21
H -2.4903 4.4502 -0.2460
H -1.8825 4.0884 1.3705
C -0.1360 -0.1873 -0.2681
H -4.0552 2.0527 -0.7008
C 4.0650 -4.1449 2.2767
H 0.2414 -0.9211 -2.2459
H 3.2352 -2.0765 -0.2898
H -2.9776 -0.2278 -0.6040
C 0.1882 3.4432 -0.6392
H -0.0584 4.4910 -0.6733
H -3.5540 3.7032 0.9415
C 2.8909 -4.0632 3.0157
C 3.1555 -2.6289 0.6340
C -2.9140 0.4224 -1.4818
H 2.7878 -4.6207 3.9354
C -1.6658 0.0705 -2.3129
H -2.8778 2.5336 -1.9075
H 0.9137 -3.1946 3.1106
C -0.6452 2.3536 -0.2979
C 1.9829 -2.5459 1.3849
H -3.8001 0.1972 -2.0766
H 2.2370 1.1853 -0.8978
C -3.0295 1.8836 -1.0400
N 1.4279 3.0592 -0.9298
C -2.0970 2.3479 0.0879
H -0.8999 -0.3163 0.5018
H 4.8779 -4.7687 2.6199
C 0.1875 1.2586 -0.4033
N 1.3960 1.7226 -0.7924
N 0.8490 -1.7622 1.0068
H 5.1017 -3.5090 0.5061
C 1.8428 -3.2691 2.5637
C -0.6257 -0.7848 -1.5952
H -1.0288 -1.7774 -1.3813
H -1.1930 0.9896 -2.6633
C -2.5298 3.7287 0.5718
C 4.1922 -3.4318 1.0850
H -2.2193 1.6446 0.9198
H -1.9677 -0.4769 -3.2066
N 1.0751 -0.9188 0.1213